**Computed geometry and vibrations (gas phase, Å, at the energy minimum)**

CN(C)C[C@H](CC=O)[Si](C)(C)C, C9H21NOSi:

Frequencies (harmonic, cm-1): 28, 70, 81, 86, 119, 135, 147, 161, 162, 173, 184, 192, 202, 224, 246, 248, 260, 286, 327, 372, 414, 453, 477, 568, 633, 676, 697, 700, 734, 763, 785, 846, 854, 860, 869, 883, 906, 962, 988, 1056, 1070, 1096, 1104, 1123, 1172, 1186, 1208, 1263, 1288, 1289, 1297, 1302, 1308, 1335, 1363, 1407, 1414, 1444, 1458, 1459, 1460, 1466, 1470, 1472, 1474, 1478, 1493, 1494, 1506, 1510, 1518, 1761, 2940, 2946, 2952, 2954, 3018, 3023, 3025, 3025, 3027, 3042, 3076, 3078, 3090, 3106, 3107, 3108, 3109, 3110, 3112, 3123, 3140
Zero-point energy: 7.850 eV
Entropy at 298.15 K (vibrations below 60 cm^-1 counted as 60): 544.7 J/(mol K)
Rotational constants (GHz): 1.067, 0.518, 0.435

33
C9H21NOSi
C -2.105 -0.041 -2.084
H 0.720 1.885 -1.507
O 2.556 2.034 0.477
H -2.767 -0.116 -1.220
H -1.373 0.105 0.968
H 1.379 -1.057 2.939
C 1.508 -0.019 2.598
H 2.232 0.001 1.788
H 1.672 -0.981 -3.044
C 1.384 2.331 0.434
C -0.607 -2.593 -1.330
H 0.784 0.463 -3.526
H -0.250 1.193 4.090
C 0.674 -0.582 -3.233
H -2.587 -0.561 -2.914
H 0.997 3.166 1.040
H 1.412 -0.228 -0.234
H 1.913 0.570 3.420
C -0.684 0.612 3.278
H -2.030 1.013 -2.356
N 0.247 0.562 2.165
H 0.345 -3.031 -1.023
H -1.609 1.094 2.964
C 0.374 0.120 -0.277
H -0.593 2.060 -0.341
H -0.929 -0.389 3.664
C -0.321 -0.185 1.047
C 0.404 1.641 -0.488
H -0.959 -3.146 -2.203
Si -0.422 -0.777 -1.733
H -0.300 -1.267 1.254
H -1.325 -2.756 -0.525
H 0.257 -1.121 -4.086

COCBCc1ccc(Cl)cc1, C9H12BClO:

Frequencies (harmonic, cm-1): 29, 50, 71, 90, 121, 137, 216, 239, 258, 307, 350, 389, 390, 416, 510, 540, 632, 642, 643, 722, 786, 802, 835, 841, 854, 933, 965, 985, 1010, 1028, 1036, 1096, 1119, 1133, 1162, 1180, 1186, 1198, 1203, 1229, 1254, 1260, 1310, 1337, 1372, 1437, 1448, 1479, 1484, 1499, 1516, 1525, 1616, 1638, 2610, 2937, 2964, 2992, 3048, 3076, 3134, 3142, 3181, 3192, 3210, 3212
Zero-point energy: 5.220 eV
Entropy at 298.15 K (vibrations below 60 cm^-1 counted as 60): 467.3 J/(mol K)
Rotational constants (GHz): 1.616, 0.376, 0.327

24
C9H12BClO
C -0.653 -2.655 -1.814
C -1.669 -1.827 0.189
C 0.020 2.133 0.480
Cl -0.743 -3.613 -3.255
H 1.472 -0.625 -0.146
C -1.748 -2.598 -0.964
H -0.224 3.117 0.914
C 2.230 2.799 0.110
C -0.442 -0.251 1.748
H 0.581 -0.192 2.112
B -0.949 1.076 1.101
C 0.576 -1.187 -0.373
H -2.121 1.272 0.978
O 1.387 1.830 0.688
H -0.194 2.238 -0.595
H 3.255 2.516 0.331
H 2.032 3.792 0.526
H -2.645 -3.150 -1.204
C -0.505 -1.125 0.510
H 1.352 -2.012 -2.205
C 0.512 -1.955 -1.529
H -2.521 -1.777 0.854
H 2.092 2.845 -0.975
H -1.097 -0.653 2.518

COc1ccc([C@@H]2C=C[C@H](Br)C=C2)cc1, C13H13BrO:

Frequencies (harmonic, cm-1): 25, 29, 58, 105, 106, 178, 214, 219, 242, 268, 304, 367, 375, 423, 467, 481, 529, 556, 569, 576, 644, 649, 736, 762, 773, 812, 829, 844, 878, 898, 929, 955, 976, 989, 995, 1000, 1024, 1031, 1082, 1122, 1127, 1170, 1183, 1186, 1198, 1211, 1215, 1221, 1258, 1292, 1336, 1352, 1354, 1378, 1418, 1440, 1456, 1480, 1507, 1518, 1552, 1629, 1661, 1676, 1720, 3013, 3022, 3090, 3111, 3158, 3166, 3167, 3167, 3170, 3190, 3192, 3206, 3219
Zero-point energy: 6.164 eV
Entropy at 298.15 K (vibrations below 60 cm^-1 counted as 60): 492.7 J/(mol K)
Rotational constants (GHz): 0.847, 0.225, 0.190

28
C13H13BrO
C 1.109 -0.095 -2.476
H -0.817 -2.448 1.605
H -0.501 0.241 -4.594
C -1.924 0.416 3.182
C -0.226 0.248 -0.503
C -0.799 -1.439 2.000
C -1.872 -0.961 2.634
H 2.907 -1.214 -2.202
H -2.338 0.440 4.186
Br -3.320 1.432 2.171
H 0.355 1.765 -4.254
H -0.757 0.991 -2.436
H 1.328 1.271 2.407
H 2.544 -1.540 0.227
C -0.027 0.436 -1.868
O 1.404 0.032 -3.798
C 1.819 -0.985 -0.356
H 1.301 -1.221 2.144
H -2.756 -1.572 2.756
C 0.689 -0.460 0.269
C -0.647 1.165 3.088
C 0.472 0.735 -4.596
C 0.451 -0.648 1.759
H 0.878 0.732 -5.602
C 0.422 0.680 2.457
C 2.033 -0.809 -1.714
H -1.112 0.663 -0.036
H -0.619 2.144 3.548